Conformers (calculated, isolated molecules, atoms numbered as in the SMILES, hydrogens last, ±0.1 kcal/mol)

O=S(=O)(N[C@@]1(F)CCCN[C@]1(O)Cl)[C@H]1CCCSCC1

conformer: shape | energy above the lowest (kcal/mol)
1: O1-S2-N4-C5 27°; S2-N4-C5-F6 31°; N10-C11-O12-H29 146°; O1-S2-C14-C15 50°; N4 on C5 axial; F6 on C5 equatorial; O12 on C11 equatorial; Cl13 on C11 axial; hydrogen bond O12-H···O1 1.88 Å | 0.00
2: O1-S2-N4-C5 -133°; S2-N4-C5-F6 -70°; N10-C11-O12-H29 -175°; O1-S2-C14-C15 56°; N4 on C5 axial; F6 on C5 equatorial; O12 on C11 equatorial; Cl13 on C11 axial | 0.80
3: O1-S2-N4-C5 -57°; S2-N4-C5-F6 -77°; N10-C11-O12-H29 168°; O1-S2-C14-C15 175°; N4 on C5 equatorial; F6 on C5 axial; O12 on C11 axial; Cl13 on C11 equatorial | 0.87
4: O1-S2-N4-C5 30°; S2-N4-C5-F6 30°; N10-C11-O12-H29 144°; O1-S2-C14-C15 55°; N4 on C5 axial; F6 on C5 equatorial; O12 on C11 equatorial; Cl13 on C11 axial; hydrogen bond O12-H···O1 1.86 Å | 1.51
5: O1-S2-N4-C5 66°; S2-N4-C5-F6 66°; N10-C11-O12-H29 49°; O1-S2-C14-C15 49°; N4 on C5 axial; F6 on C5 equatorial; O12 on C11 equatorial; Cl13 on C11 axial; hydrogen bond O12-H···O1 1.78 Å | 1.66

O=S(=O)(NC1(O)CCCCCC1)[C@@]12CCSCS[C@H]1SCO2

1: O1-S2-N4-C5 110°; S2-N4-C5-O6 63°; N4-C5-O6-H24 -64°; O1-S2-C13-C14 -54°; hydrogen bond O6-H···O3 2.05 Å | 0.00
2: O1-S2-N4-C5 49°; S2-N4-C5-O6 75°; N4-C5-O6-H24 32°; O1-S2-C13-C14 -41° | 3.06
3: O1-S2-N4-C5 -112°; S2-N4-C5-O6 -65°; N4-C5-O6-H24 63°; O1-S2-C13-C14 180°; hydrogen bond O6-H···O3 2.02 Å | 3.66
4: O1-S2-N4-C5 -127°; S2-N4-C5-O6 -65°; N4-C5-O6-H24 57°; O1-S2-C13-C14 50° | 4.32
5: O1-S2-N4-C5 -24°; S2-N4-C5-O6 64°; N4-C5-O6-H24 -61°; O1-S2-C13-C14 80°; hydrogen bond O6-H···O1 1.99 Å | 4.73

O=S(=O)(N[C@@]1(O)NCCC[C@H]1OC(F)(F)F)c1ccnnn1

1: O1-S2-N4-C5 -46°; S2-N4-C5-O6 -11°; N4-C5-O6-H24 72°; C10-C11-O12-C13 -72°; C11-O12-C13-F14 -163°; N4 on C5 equatorial; O6 on C5 axial; O12 on C11 axial; hydrogen bond O6-H···O1 2.26 Å | 0.00
2: O1-S2-N4-C5 -65°; S2-N4-C5-O6 -94°; N4-C5-O6-H24 48°; C10-C11-O12-C13 -155°; C11-O12-C13-F14 -92°; N4 on C5 axial; O6 on C5 equatorial; O12 on C11 equatorial; hydrogen bond O6-H···N22 1.88 Å | 0.16
3: O1-S2-N4-C5 -47°; S2-N4-C5-O6 -2°; N4-C5-O6-H24 56°; C10-C11-O12-C13 -76°; C11-O12-C13-F14 -44°; N4 on C5 equatorial; O6 on C5 axial; O12 on C11 axial; hydrogen bond O6-H···O1 2.08 Å | 0.17
4: O1-S2-N4-C5 -17°; S2-N4-C5-O6 -55°; N4-C5-O6-H24 64°; C10-C11-O12-C13 -103°; C11-O12-C13-F14 -65°; N4 on C5 equatorial; O6 on C5 axial; O12 on C11 axial; hydrogen bond N7-H···O1 2.27 Å | 0.21
5: O1-S2-N4-C5 159°; S2-N4-C5-O6 37°; N4-C5-O6-H24 42°; C10-C11-O12-C13 -146°; C11-O12-C13-F14 17°; N4 on C5 equatorial; O6 on C5 axial; O12 on C11 axial; hydrogen bond O6-H···N22 1.94 Å | 1.43